Bonds broken and formed (calculated, isolated molecules, 298.15 K, bond dissociation enthalpies in kJ/mol, ±2 kJ/mol):

C=C(COC=Cc1ccccc1)C(=O)OC + S -> SC=Cc1ccccc1 + C=C(CO)C(=O)OC; broken C-O in C=C(COC=Cc1ccccc1)C(=O)OC 418, S-H in S 380; formed C-S in SC=Cc1ccccc1 362, O-H in C=C(CO)C(=O)OC 444; ΔH 798 - 806 = -8 kJ/mol

CC=CC(O)C(C)(C)C + Br -> CC=CC(Br)C(C)(C)C + O; broken C-O in CC=CC(O)C(C)(C)C 342, Br-H in Br 365; formed C-Br in CC=CC(Br)C(C)(C)C 241, O-H in O 496; ΔH 707 - 737 = -30 kJ/mol